**Calculated electron affinities of radicals (isolated molecules, 298.15 K, ±2 kJ/mol)**

radical: anion, electron affinity (kJ/mol)
- CC(C)C(C)C[S]: CC(C)C(C)C[S-], 201
- C[C](CC(C)C)C(=O)N=[N+]=[N-]: C[C-](CC(C)C)C(=O)N=[N+]=[N-], 196
- C[C](CC(C)C)C(=O)O: C[C-](CC(C)C)C(=O)O, 150
- CC(C)CC(C)C([O])=O: CC(C)CC(C)C(=O)[O-], 332
- C[C](CC(C)C)C(=O)OO: C[C-](CC(C)C)C(=O)OO, 188
- CC(C)CC(C)C(=O)O[O]: CC(C)CC(C)C(=O)O[O-], 222